## Calculated bonds broken and formed (isolated molecules, 298.15 K, bond dissociation enthalpies in kJ/mol, machine-learned potential, ±1.8 kJ/mol)

CCC(N)C#N + hydrogen, [H][H] → CCCN + hydrogen cyanide, C#N; broken C-C in CCC(N)C#N 474.4, H-H in hydrogen, [H][H] 435.4; formed C-H in CCCN 386.1, C-H in hydrogen cyanide, C#N 528.3; ΔH 909.8 - 914.4 = -4.6 kJ/mol

CCC(N)CCl + hydrogen fluoride, F → NC(CF)CCl + methane, C; broken C-C in CCC(N)CCl 375.4, F-H in hydrogen fluoride, F 570.3; formed C-F in NC(CF)CCl 470.9, C-H in methane, C 438.0; ΔH 945.7 - 908.9 = 36.8 kJ/mol